Electron affinities of radicals (computed, gas phase, 298.15 K, ±0.5 kcal/mol)

radical: anion, electron affinity (kcal/mol)
CC(C)C1CCCC[C]1C=O: CC(C)C1CCCC[C-]1C=O, 41.0
CC(C)C1CCCC[C]1S(C)(=O)=O: CC(C)C1CCCC[C-]1S(C)(=O)=O, 43.8
CC(C)C1CCCCC1C[O]: CC(C)C1CCCCC1C[O-], 45.7
CC(C)C1CCCCC1[S]: CC(C)C1CCCCC1[S-], 50.8
[CH2]S(=O)(=O)C1CCCCC1C(C)C: [CH2-]S(=O)(=O)C1CCCCC1C(C)C, 53.2